**Bonds broken and formed, calculated (gas phase, 298.15 K, bond dissociation enthalpies in kJ/mol, machine-learned potential, ±2 kJ/mol)**

CC(=O)NNC(=O)NS + [H][H] (hydrogen) -> S (hydrogen sulfide) + CC(=O)NNC(N)=O; broken S-N in CC(=O)NNC(=O)NS 286, H-H in [H][H] (hydrogen) 435; formed S-H in S (hydrogen sulfide) 380, N-H in CC(=O)NNC(N)=O 446; ΔH 721 - 826 = -105 kJ/mol

CC(=O)NNC(N)=O + O (water) -> CC(=O)O (acetic acid) + NNC(N)=O; broken C-N in CC(=O)NNC(N)=O 310, O-H in O (water) 496; formed C-O in CC(=O)O (acetic acid) 457, N-H in NNC(N)=O 341; ΔH 806 - 798 = 8 kJ/mol

CCNC(=O)NCC#N + C (methane) -> CCNC(C)=O + N#CCN; broken C-N in CCNC(=O)NCC#N 394, C-H in C (methane) 438; formed C-C in CCNC(C)=O 369, N-H in N#CCN 430; ΔH 832 - 799 = 33 kJ/mol